Conformers, computed (isolated molecules, atoms numbered as in the SMILES, hydrogens last, machine-learned potential, ±0.004 eV):

O=C(O)CC(=O)/C=C\Br:

conformer: shape | relative energy (eV)
- 1: O1-C2-O3-H10 0°; O1-C2-C4-C5 -8°; C2-C4-C5-O6 114°; C4-C5-C7-C8 -8° | 0.000
- 2: O1-C2-O3-H10 -180°; O1-C2-C4-C5 180°; C2-C4-C5-O6 0°; C4-C5-C7-C8 1°; hydrogen bond O3-H···O6 1.72 Å | 0.022
- 3: O1-C2-O3-H10 4°; O1-C2-C4-C5 -97°; C2-C4-C5-O6 1°; C4-C5-C7-C8 1° | 0.026
- 4: O1-C2-O3-H10 -178°; O1-C2-C4-C5 174°; C2-C4-C5-O6 6°; C4-C5-C7-C8 179°; hydrogen bond O3-H···O6 1.73 Å | 0.029
- 5: O1-C2-O3-H10 0°; O1-C2-C4-C5 14°; C2-C4-C5-O6 115°; C4-C5-C7-C8 -172° | 0.048

O=C(O)CC(=O)/C=C/CF:

- 1: O1-C2-O3-H11 -180°; O1-C2-C4-C5 179°; C2-C4-C5-O6 0°; C4-C5-C7-C8 -179°; C7-C8-C9-F10 0°; hydrogen bond O3-H···O6 1.72 Å | 0.000
- 2: O1-C2-O3-H11 180°; O1-C2-C4-C5 -179°; C2-C4-C5-O6 0°; C4-C5-C7-C8 0°; C7-C8-C9-F10 0°; hydrogen bond O3-H···O6 1.71 Å | 0.026
- 3: O1-C2-O3-H11 -1°; O1-C2-C4-C5 110°; C2-C4-C5-O6 113°; C4-C5-C7-C8 -2°; C7-C8-C9-F10 1° | 0.027
- 4: O1-C2-O3-H11 0°; O1-C2-C4-C5 3°; C2-C4-C5-O6 116°; C4-C5-C7-C8 -178°; C7-C8-C9-F10 -2° | 0.043
- 5: O1-C2-O3-H11 0°; O1-C2-C4-C5 -98°; C2-C4-C5-O6 -129°; C4-C5-C7-C8 -178°; C7-C8-C9-F10 1° | 0.051

O=C(O)CC(=O)/C=C\CF:

- 1: O1-C2-O3-H11 -179°; O1-C2-C4-C5 178°; C2-C4-C5-O6 2°; C4-C5-C7-C8 176°; C7-C8-C9-F10 -177°; hydrogen bond O3-H···O6 1.73 Å | 0.000
- 2: O1-C2-O3-H11 0°; O1-C2-C4-C5 4°; C2-C4-C5-O6 118°; C4-C5-C7-C8 -175°; C7-C8-C9-F10 177° | 0.011
- 3: O1-C2-O3-H11 3°; O1-C2-C4-C5 -96°; C2-C4-C5-O6 0°; C4-C5-C7-C8 178°; C7-C8-C9-F10 -177° | 0.014